Calculated acidities (gas phase, 298.15 K, ±2 kJ/mol):

C#CCOCF:

ion formed	atom	deprotonation enthalpy (kJ/mol)
[C-]#CCOCF	C	1545

O=C(CC=CCCO)c1nc(B(O)O)c2sc(Br)nc2n1:

ion formed	atom	deprotonation enthalpy (kJ/mol)
O=C(CC=CCCO)c1nc(B([O-])O)c2sc(Br)nc2n1	O	1381
O=C([CH-]C=CCCO)c1nc(B(O)O)c2sc(Br)nc2n1	C	1453

CSCC(O)=Cc1ccc(C#N)cc1:

ion formed	atom	deprotonation enthalpy (kJ/mol)
CSCC([O-])=Cc1ccc(C#N)cc1	O	1375

CC(C)C1CCC(=O)C(N)C1:

ion formed	atom	deprotonation enthalpy (kJ/mol)
CC(C)C1C[CH-]C(=O)C(N)C1	C	1521
CC(C)C1CCC(=O)[C-](N)C1	C	1523
CC(C)C1CCC(=O)C([NH-])C1	N	1598

CC(=O)c1ncc(C(N)=O)cn1:

ion formed	atom	deprotonation enthalpy (kJ/mol)
CC(=O)c1ncc(C([NH-])=O)cn1	N	1421
[CH2-]C(=O)c1ncc(C(N)=O)cn1	C	1497